Electron affinities of radicals, computed (gas phase, 298.15 K, ±0.6 kcal/mol)

radical	anion	electron affinity (kcal/mol)
[CH2]S(=O)(=O)c1cncc(C(F)(F)F)c1	[CH2-]S(=O)(=O)c1cncc(C(F)(F)F)c1	66.5